Computed positions (Å) and forces (eV/Å, ±0.009), distorted molecules. Atoms in the order of the SMILES, hydrogens last

COC(=O)[C@H](Cl)CNC(C)=O

Energy above the relaxed shape: 0.356 eV

21
positions, forces
C -1.656 -2.198 -0.869 -0.437 -0.255 -2.155
O -0.265 -1.971 -1.006 1.521 0.984 2.084
C 0.293 -1.434 0.172 -0.845 -0.751 -1.818
O -0.311 -1.304 1.195 0.167 -0.035 -0.076
C 1.698 -0.964 -0.130 -0.909 1.490 -0.022
Cl 2.639 -0.919 1.360 0.216 -0.030 0.057
C 1.596 0.515 -0.734 -0.019 -1.458 0.853
N 0.919 1.419 0.161 0.980 -0.298 0.026
C -0.425 1.537 0.110 -0.736 0.104 -1.652
C -1.066 2.312 1.185 0.273 -0.013 2.857
O -1.061 1.095 -0.844 0.166 -0.060 0.560
H -1.917 -2.659 -1.867 -0.062 0.525 1.277
H -2.176 -1.255 -0.724 -0.030 -0.017 -0.022
H -1.855 -2.872 -0.070 -0.199 -0.506 0.576
H 2.172 -1.602 -0.845 0.281 -0.377 -0.314
H 2.616 0.797 -0.900 0.416 0.488 -0.036
H 1.069 0.459 -1.674 -0.243 0.047 -0.126
H 1.409 1.688 1.001 -0.150 -0.055 -0.082
H -1.438 1.583 1.985 0.396 0.890 -1.117
H -1.902 2.906 0.851 -0.159 -0.062 -0.314
H -0.341 2.988 1.717 -0.626 -0.609 -0.556

NC(=O)C(=O)c1ccc(F)cc1

Energy above the relaxed shape: 0.593 eV

18
positions, forces
N 2.155 0.352 2.882 2.854 -0.468 0.535
C 1.097 0.291 2.165 -8.441 2.646 2.208
O -0.079 0.694 2.659 4.380 -1.576 -2.014
C 1.169 -0.244 0.786 0.628 -0.291 -0.542
O 2.228 -0.787 0.532 0.459 -0.427 -0.508
C 0.081 -0.150 -0.212 -0.102 0.086 0.175
C -1.037 0.677 -0.066 -0.042 0.036 -0.028
C -1.994 0.740 -1.071 0.033 -0.014 -0.004
C -1.822 -0.037 -2.201 0.017 -0.004 0.032
F -2.748 0.014 -3.165 -0.010 -0.001 -0.025
C -0.727 -0.869 -2.377 -0.006 -0.009 -0.030
C 0.227 -0.915 -1.376 0.038 0.014 0.049
H 2.149 0.627 3.847 -0.277 0.036 -0.099
H 2.964 -0.072 2.466 0.417 0.009 0.170
H -1.156 1.263 0.830 0.037 -0.029 0.055
H -2.862 1.375 -0.984 -0.004 -0.001 0.006
H -0.639 -1.456 -3.279 0.003 0.011 0.026
H 1.100 -1.542 -1.479 0.015 -0.018 -0.007

CCOC(=O)OCc1ccncc1

Energy above the relaxed shape: 0.242 eV

24
positions, forces
C -2.569 -0.511 2.242 -1.339 0.893 -0.219
C -3.209 -0.836 0.903 0.322 -0.101 0.004
O -2.563 -0.085 -0.142 -0.157 0.186 -0.383
C -1.422 -0.570 -0.597 1.309 -1.865 1.382
O -0.861 -1.602 -0.199 -1.208 1.666 -0.804
O -0.922 0.260 -1.496 0.293 -0.084 -0.593
C 0.379 -0.155 -2.046 -0.551 1.185 1.650
C 1.468 0.359 -1.123 -0.035 -1.903 0.130
C 1.881 1.656 -1.142 0.391 1.804 0.035
C 2.888 2.090 -0.271 0.060 -0.485 -0.049
N 3.515 1.250 0.572 0.261 1.158 -0.032
C 3.134 -0.011 0.585 -1.032 -1.257 -0.050
C 2.098 -0.511 -0.215 -0.021 0.555 -0.717
H -3.113 -1.045 3.008 -0.106 -0.139 0.309
H -1.560 -0.836 2.253 0.931 -0.098 0.033
H -2.667 0.580 2.457 0.262 -0.864 -0.205
H -4.250 -0.526 0.849 0.067 0.032 0.058
H -3.134 -1.896 0.653 0.013 0.124 0.157
H 0.369 -1.208 -2.155 0.184 -0.936 -0.010
H 0.389 0.328 -2.987 0.181 0.472 -0.927
H 1.431 2.384 -1.809 -0.008 -0.106 -0.004
H 3.216 3.137 -0.276 -0.123 -0.524 0.061
H 3.595 -0.702 1.295 0.165 0.408 -0.189
H 1.782 -1.542 -0.229 0.140 -0.121 0.365

CC(C)C[C@H](O)CO

Energy above the relaxed shape: 8.149 eV

22
positions, forces
C 0.485 1.972 -1.663 -4.643 1.268 -2.958
C 0.534 1.120 -0.461 10.131 5.391 0.247
C 0.666 1.971 0.762 -6.948 8.260 -6.906
C -0.270 0.085 -0.563 -5.344 -10.261 -1.375
C -0.030 -1.040 0.616 -0.488 -3.649 -8.290
O 1.276 -1.481 0.458 1.586 -1.201 1.106
C -0.895 -2.403 0.617 -6.937 11.997 -12.532
O -0.524 -3.176 1.417 1.586 -11.467 10.532
H 0.881 2.959 -1.870 1.854 -0.399 0.504
H 0.342 1.361 -2.631 0.659 1.052 1.399
H -0.581 2.496 -1.569 1.029 -1.370 -0.229
H 1.572 0.586 -0.404 -0.887 0.983 -0.635
H 1.160 3.018 0.685 -0.346 -2.346 -0.044
H -0.612 2.369 0.984 3.297 -0.871 -0.452
H 0.810 1.471 1.505 2.369 -5.247 8.684
H -1.299 0.274 -0.531 -1.872 0.766 0.295
H -0.231 -0.437 -1.742 0.373 1.036 3.452
H -0.140 -0.657 1.464 -1.079 3.685 7.173
H 1.386 -2.172 1.158 0.265 0.876 -1.008
H -0.901 -2.720 -0.457 0.195 -0.118 0.468
H -2.293 -1.854 0.502 2.980 -1.412 1.156
H -1.126 -4.046 1.536 2.220 3.028 -0.589

CO[C@@H]1CC[C@H](C(C)=O)CC1

Energy above the relaxed shape: 0.392 eV

27
positions, forces
C 1.379 2.315 -2.045 0.621 -1.365 -1.898
O 0.857 0.993 -1.864 -0.191 1.327 -0.119
C 1.537 0.255 -0.882 1.300 0.818 0.479
C 0.957 -1.106 -0.946 0.467 -1.677 2.561
C -0.483 -1.150 -0.444 0.179 0.315 0.517
C -0.589 -0.480 0.972 -0.569 -2.058 -0.324
C -2.012 -0.553 1.448 -1.432 1.047 0.031
C -2.740 -1.884 1.483 1.219 -0.454 -0.774
O -2.636 0.460 1.748 0.573 -0.565 -0.098
C -0.022 0.893 1.001 -0.206 0.646 -0.161
C 1.422 0.852 0.568 0.215 1.058 -2.003
H 0.897 2.753 -2.924 -0.189 -0.186 0.318
H 2.451 2.250 -2.311 -0.214 0.001 0.284
H 1.267 2.949 -1.217 -0.331 0.726 1.245
H 2.620 0.213 -1.170 -0.567 0.057 0.275
H 1.604 -1.803 -0.305 -0.815 0.909 -0.594
H 1.021 -1.518 -1.905 0.058 -0.355 -1.618
H -0.854 -2.190 -0.452 0.087 0.548 0.113
H -1.077 -0.544 -1.121 -0.293 -0.066 -0.190
H -0.056 -1.155 1.658 0.260 0.163 -0.008
H -3.111 -2.116 0.460 0.383 0.000 0.651
H -2.050 -2.673 1.837 -0.406 0.162 -0.406
H -3.575 -1.832 2.137 -0.651 0.207 0.530
H -0.088 1.299 2.004 -0.160 0.129 0.177
H -0.643 1.549 0.343 0.629 -0.407 0.427
H 1.829 1.886 0.568 -0.059 -0.645 0.019
H 2.067 0.255 1.185 0.093 -0.334 0.569

CC(=O)C[C@H](C=O)/C=C/C(F)F

Energy above the relaxed shape: 4.745 eV

22
positions, forces
C 3.270 -0.990 -1.558 -4.034 -0.227 0.304
C 2.342 -0.322 -0.555 1.531 3.054 4.249
O 2.831 0.424 0.370 -1.262 -2.270 -3.051
C 0.804 -0.472 -0.535 1.188 -2.187 -3.660
C 0.025 0.327 0.504 21.227 1.878 1.873
C 0.542 -0.214 1.908 1.328 -1.116 1.235
O 1.012 -1.346 2.074 -1.455 3.011 -0.106
C -1.157 0.201 0.457 -25.051 -2.345 -1.492
C -2.210 1.149 0.305 3.278 -1.863 1.163
C -3.704 0.853 0.208 1.747 -1.292 0.311
F -3.919 1.229 -1.081 -1.657 1.003 0.006
F -4.362 1.586 1.206 0.239 -0.789 -2.005
H 3.061 -2.026 -1.507 -0.144 -1.422 0.380
H 2.837 -0.787 -2.518 0.516 0.629 -0.876
H 4.276 -0.873 -1.411 2.170 0.993 0.252
H 0.634 -1.612 -0.566 -0.155 1.607 0.659
H 0.516 -0.224 -1.625 -0.069 0.090 1.576
H 0.578 1.347 0.577 -1.523 -1.036 -0.574
H 0.465 0.638 2.742 0.082 -1.882 -1.266
H -1.747 -0.919 0.484 2.252 2.566 0.082
H -1.819 2.178 0.181 -1.019 -0.354 0.095
H -4.065 -0.254 0.193 0.813 1.950 0.847

CNC(=S)NN(C)C

Energy above the relaxed shape: 5.588 eV

19
positions, forces
C -1.117 -2.686 0.196 -3.242 -3.147 2.175
N -0.667 -1.377 0.261 2.781 -1.436 -0.828
C 0.660 -1.231 0.161 -2.032 6.296 1.909
S 1.761 -2.319 -0.002 2.555 -2.271 -0.647
N 1.013 0.227 0.462 -1.314 -5.264 1.135
N 0.026 1.232 0.327 -2.669 -17.468 -14.654
C 0.010 1.373 -1.256 0.676 5.615 -0.279
C 0.339 2.155 0.968 -1.041 12.960 14.316
H -2.230 -2.664 0.166 0.549 0.055 0.251
H -0.888 -3.226 -0.709 0.761 0.011 -0.159
H -0.865 -3.391 1.154 -0.187 1.791 -2.242
H -1.185 -0.583 0.440 -1.391 1.582 0.488
H 1.913 0.306 0.084 1.550 1.252 -0.929
H 1.054 2.041 -1.438 -2.128 -2.322 0.023
H -0.707 2.353 -1.458 1.019 -2.891 0.168
H -0.124 0.490 -2.030 0.193 1.644 2.424
H -0.470 2.842 0.951 -1.125 1.443 -0.215
H 0.134 1.843 2.142 1.164 0.829 -2.162
H 1.124 2.788 0.954 3.878 1.325 -0.773

C=CC/C(O)=C\CC#N

Energy above the relaxed shape: 6.621 eV

18
positions, forces
C -2.899 0.731 1.019 7.244 -1.880 -2.452
C -1.759 0.530 0.128 -3.000 4.068 3.844
C -0.381 0.655 0.754 -10.292 -21.896 5.074
C 0.297 -0.636 0.215 -11.563 0.171 4.858
O -0.645 -2.011 0.416 -1.693 4.382 0.469
C 1.366 -0.993 -0.182 10.067 -4.097 -7.347
C 2.397 0.011 -0.692 -0.677 1.145 4.176
C 2.478 0.396 -2.049 -1.519 0.368 -0.285
N 2.302 0.845 -3.092 0.323 0.221 -1.186
H -2.904 0.375 1.996 0.396 -0.057 1.749
H -3.743 0.708 0.546 -5.125 0.445 -2.445
H -1.893 0.991 -0.857 0.130 -0.845 -0.013
H -0.474 0.165 1.941 0.207 2.427 -2.953
H 0.044 1.351 0.610 9.953 16.477 -2.951
H -1.655 -1.673 0.610 3.781 -0.950 -0.775
H 1.501 -2.009 -0.676 -0.302 1.062 1.367
H 2.113 0.876 0.038 1.129 -0.599 -1.834
H 3.381 -0.279 -0.427 0.945 -0.443 0.704